Calculated effects of one substituent (isolated molecules, 298.15 K, from a machine-learned potential, ±0.5 kcal/mol)

Bond dissociation enthalpy

{"substituent": "carboxy", "molecule": "O=C(O)CSC(=O)Cc1ccncc1", "product": "O=C(O)C[S] + O=[C]Cc1ccncc1", "bond_dissociation_enthalpy_kcal_per_mol": 76.7}
{"substituent": "H", "molecule": "CSC(=O)Cc1ccncc1", "product": "C[S] + O=[C]Cc1ccncc1", "bond_dissociation_enthalpy_kcal_per_mol": 75.7}
{"substituent": "methylthio", "molecule": "CSCSC(=O)Cc1ccncc1", "product": "CSC[S] + O=[C]Cc1ccncc1", "bond_dissociation_enthalpy_kcal_per_mol": 76.4}
{"substituent": "amino", "molecule": "NCSC(=O)Cc1ccncc1", "product": "NC[S] + O=[C]Cc1ccncc1", "bond_dissociation_enthalpy_kcal_per_mol": 77.6}
{"substituent": "trifluoromethyl", "molecule": "O=C(Cc1ccncc1)SCC(F)(F)F", "product": "O=[C]Cc1ccncc1 + FC(F)(F)C[S]", "bond_dissociation_enthalpy_kcal_per_mol": 76.0}

{"substituent": "isopropyl", "molecule": "CC(C)C(N)(C#N)CCF", "product": "CC(C)[C](N)C#N + [CH2]CF", "bond_dissociation_enthalpy_kcal_per_mol": 73.1}
{"substituent": "H", "molecule": "N#CC(N)CCF", "product": "N#C[CH]N + [CH2]CF", "bond_dissociation_enthalpy_kcal_per_mol": 75.1}
{"substituent": "difluoromethyl", "molecule": "N#CC(N)(CCF)C(F)F", "product": "N#C[C](N)C(F)F + [CH2]CF", "bond_dissociation_enthalpy_kcal_per_mol": 76.7}
{"substituent": "hydroxymethyl", "molecule": "N#CC(N)(CO)CCF", "product": "N#C[C](N)CO + [CH2]CF", "bond_dissociation_enthalpy_kcal_per_mol": 75.9}
{"substituent": "methoxy", "molecule": "COC(N)(C#N)CCF", "product": "CO[C](N)C#N + [CH2]CF", "bond_dissociation_enthalpy_kcal_per_mol": 77.0}

Proton affinity

{"substituent": "methyl", "molecule": "Cc1cccc(NCN(C)C)c1", "product": "Cc1cccc([NH2+]CN(C)C)c1", "proton_affinity_kcal_per_mol": 224.5}
{"substituent": "methylthio", "molecule": "CSc1cccc(NCN(C)C)c1", "product": "CSc1cccc([NH2+]CN(C)C)c1", "proton_affinity_kcal_per_mol": 223.4}
{"substituent": "ethyl", "molecule": "CCc1cccc(NCN(C)C)c1", "product": "CCc1cccc([NH2+]CN(C)C)c1", "proton_affinity_kcal_per_mol": 224.1}
{"substituent": "nitro", "molecule": "CN(C)CNc1cccc([N+](=O)[O-])c1", "product": "CN(C)C[NH2+]c1cccc([N+](=O)[O-])c1", "proton_affinity_kcal_per_mol": 213.2}
{"substituent": "benzyl", "molecule": "CN(C)CNc1cccc(Cc2ccccc2)c1", "product": "CN(C)C[NH2+]c1cccc(Cc2ccccc2)c1", "proton_affinity_kcal_per_mol": 226.5}